Bonds broken and formed, computed (gas phase, 298.15 K, bond dissociation enthalpies in kcal/mol, machine-learned potential, ±0.5 kcal/mol):

COC(=O)C=O + hydrogen peroxide (OO) → O=CC(=O)O + methyl hydroperoxide (COO); broken C-O in COC(=O)C=O 96.5, O-O in hydrogen peroxide (OO) 50.1; formed C-O in O=CC(=O)O 106.2, O-O in methyl hydroperoxide (COO) 44.1; ΔH 146.6 - 150.3 = -3.7 kcal/mol